# Computed proton affinities (isolated molecules, 298.15 K, from a machine-learned potential, ±0.6 kcal/mol)

## NC(CO)NC(=O)c1ccccc1

| ion formed | atom | proton affinity (kcal/mol) |
| --- | --- | --- |
| [NH3+]C(CO)NC(=O)c1ccccc1 | N | 227.3 |
| NC(CO)NC(=[OH+])c1ccccc1 | O | 219.5 |

## NC(Cl)NC(=O)c1ccccc1

| ion formed | atom | proton affinity (kcal/mol) |
| --- | --- | --- |
| NC(Cl)NC(=[OH+])c1ccccc1 | O | 218.2 |
| [NH3+]C(Cl)NC(=O)c1ccccc1 | N | 215.0 |